**Vibrations (calculated, isolated molecules, harmonic)**

O=C(CC1CC1)/N=C/S, C6H9NOS:

Harmonic vibrations (cm^-1): 33, 58, 72, 136, 180, 192, 301, 352, 375, 415, 451, 614, 695, 782, 791, 828, 841, 867, 913, 961, 972, 1011, 1025, 1051, 1080, 1116, 1146, 1203, 1221, 1242, 1273, 1315, 1352, 1420, 1470, 1477, 1520, 1624, 1761, 2698, 3052, 3086, 3118, 3143, 3149, 3177, 3230, 3243
Zero-point energy: 3.846 eV
Entropy at 298.15 K (vibrations below 60 cm^-1 counted as 60): 416.2 J/(mol K)
Rotational constants (GHz): 2.490, 0.667, 0.581

O=C(CC1CC1)/N=C\S, C6H9NOS:

Harmonic vibrations (cm^-1): 22, 36, 74, 148, 169, 253, 331, 356, 406, 439, 454, 662, 708, 714, 782, 823, 826, 852, 908, 935, 966, 985, 1025, 1051, 1080, 1114, 1144, 1203, 1220, 1242, 1272, 1313, 1394, 1419, 1469, 1476, 1519, 1649, 1747, 2697, 3055, 3117, 3137, 3142, 3149, 3177, 3231, 3244
Zero-point energy: 3.852 eV
Entropy at 298.15 K (vibrations below 60 cm^-1 counted as 60): 410.3 J/(mol K)
Rotational constants (GHz): 2.119, 0.926, 0.786

CC(=O)C[C@H]1C[C@H]1/C=C\C(C)C, C11H18O:

Harmonic vibrations (cm^-1): 34, 42, 52, 76, 100, 130, 147, 184, 227, 256, 283, 285, 336, 346, 386, 415, 444, 466, 577, 617, 636, 752, 797, 825, 829, 846, 872, 879, 934, 950, 963, 975, 994, 996, 1025, 1051, 1070, 1111, 1131, 1138, 1155, 1194, 1196, 1202, 1227, 1259, 1274, 1334, 1342, 1350, 1365, 1393, 1399, 1417, 1433, 1453, 1461, 1474, 1486, 1491, 1496, 1502, 1509, 1515, 1695, 1774, 3024, 3025, 3027, 3040, 3060, 3076, 3097, 3104, 3111, 3111, 3121, 3121, 3132, 3146, 3160, 3168, 3185, 3227
Zero-point energy: 7.223 eV
Entropy at 298.15 K (vibrations below 60 cm^-1 counted as 60): 492.7 J/(mol K)
Rotational constants (GHz): 1.089, 0.744, 0.523

CC(=O)C[C@H]1C[C@@H]1/C=C/C(C)C, C11H18O:

Harmonic vibrations (cm^-1): 23, 28, 46, 65, 93, 132, 154, 170, 229, 252, 264, 283, 302, 370, 376, 417, 453, 470, 512, 534, 560, 772, 806, 835, 851, 879, 891, 919, 930, 955, 970, 972, 988, 1006, 1044, 1060, 1089, 1117, 1132, 1136, 1154, 1204, 1218, 1222, 1245, 1262, 1279, 1312, 1324, 1335, 1346, 1393, 1394, 1400, 1418, 1449, 1464, 1475, 1486, 1494, 1496, 1504, 1509, 1517, 1721, 1771, 3028, 3029, 3029, 3032, 3039, 3100, 3102, 3105, 3110, 3113, 3115, 3117, 3120, 3140, 3151, 3157, 3163, 3233
Zero-point energy: 7.213 eV
Entropy at 298.15 K (vibrations below 60 cm^-1 counted as 60): 500.0 J/(mol K)
Rotational constants (GHz): 1.417, 0.408, 0.347

CC(=O)OCC(=O)Cc1ccncc1, C10H11NO3:

Harmonic vibrations (cm^-1): 18, 29, 48, 72, 92, 97, 121, 202, 279, 302, 309, 356, 383, 434, 467, 487, 594, 608, 610, 677, 712, 753, 803, 817, 834, 867, 886, 933, 980, 1005, 1007, 1009, 1036, 1072, 1095, 1107, 1114, 1152, 1224, 1234, 1245, 1263, 1278, 1301, 1325, 1376, 1403, 1414, 1448, 1464, 1469, 1482, 1488, 1533, 1610, 1647, 1790, 1809, 3046, 3067, 3067, 3108, 3123, 3145, 3171, 3179, 3183, 3189, 3198
Zero-point energy: 5.371 eV
Entropy at 298.15 K (vibrations below 60 cm^-1 counted as 60): 486.9 J/(mol K)
Rotational constants (GHz): 1.397, 0.400, 0.352